Bonds broken and formed (computed, gas phase, 298.15 K, bond dissociation enthalpies in kJ/mol, from a machine-learned potential, ±3 kJ/mol):

CC(C)(C)CNC(=O)NCc1ccccc1 + hydrogen chloride (Cl) -> CC(C)(C)Cl + CNC(=O)NCc1ccccc1
Broken: C-C in CC(C)(C)CNC(=O)NCc1ccccc1 347, Cl-H in hydrogen chloride (Cl) 431
Formed: C-Cl in CC(C)(C)Cl 357, C-H in CNC(=O)NCc1ccccc1 394
ΔH = 778 - 751 = 27 kJ/mol